**Bond strengths, calculated (gas phase, 298.15 K, machine-learned potential, ±0.5 kcal/mol)**

C=CC(N=C=O)B(O)O

| bond | radicals formed | bond dissociation enthalpy (kcal/mol) |
| --- | --- | --- |
| B-O | C=CC([B]O)N=C=O + hydroxyl radical, [OH] | 151.1 |
| O-H | C=CC(N=C=O)B([O])O + hydrogen atom, [H] | 116.7 |
| C-H | [CH]=CC(N=C=O)B(O)O + hydrogen atom, [H] | 111.6 |
| C-H | C=[C]C(N=C=O)B(O)O + hydrogen atom, [H] | 108.1 |
| C-C | vinyl radical, [CH]=C + O=C=N[CH]B(O)O | 86.8 |
| C-B | C=C[CH]N=C=O + O[B]O | 82.9 |
| C-H | C=C[C](N=C=O)B(O)O + hydrogen atom, [H] | 75.2 |
| C-N | C=C[CH]B(O)O + [N]=C=O | 72.6 |

CC(=O)c1ccc(-c2ccccc2)nc1

| bond | radicals formed | bond dissociation enthalpy (kcal/mol) |
| --- | --- | --- |
| C-C | CC(=O)c1cc[c]nc1 + phenyl radical, [c]1ccccc1 | 114.8 |
| C-H | CC(=O)c1ccc(-c2cc[c]cc2)nc1 + hydrogen atom, [H] | 112.9 |
| C-H | CC(=O)c1ccc(-c2c[c]ccc2)nc1 + hydrogen atom, [H] | 112.6 |
| C-H | CC(=O)c1[c]cc(-c2ccccc2)nc1 + hydrogen atom, [H] | 111.8 |
| C-H | CC(=O)c1c[c]c(-c2ccccc2)nc1 + hydrogen atom, [H] | 111.6 |
| C-H | CC(=O)c1ccc(-c2[c]cccc2)nc1 + hydrogen atom, [H] | 111.3 |
| C-H | CC(=O)c1[c]nc(-c2ccccc2)cc1 + hydrogen atom, [H] | 105.7 |
| C-C | acetyl radical, C[C]=O + [c]1ccc(-c2ccccc2)nc1 | 98.8 |
| C-H | [CH2]C(=O)c1ccc(-c2ccccc2)nc1 + hydrogen atom, [H] | 96.6 |
| C-C | methyl radical, [CH3] + O=[C]c1ccc(-c2ccccc2)nc1 | 85.6 |

CCOC1CSC(S)C1

| bond | radicals formed | bond dissociation enthalpy (kcal/mol) |
| --- | --- | --- |
| C-H | [CH2]COC1CSC(S)C1 + hydrogen atom, [H] | 102.4 |
| C-H | CCOC1[CH]C(S)SC1 + hydrogen atom, [H] | 98.0 |
| C-H | CCO[C]1CSC(S)C1 + hydrogen atom, [H] | 95.3 |
| C-H | C[CH]OC1CSC(S)C1 + hydrogen atom, [H] | 94.8 |
| C-H | CCOC1[CH]SC(S)C1 + hydrogen atom, [H] | 90.0 |
| C-H | CCOC1CS[C](S)C1 + hydrogen atom, [H] | 88.0 |
| C-C | methyl radical, [CH3] + [CH2]OC1CSC(S)C1 | 87.7 |
| C-O | ethyl radical, [CH2]C + [O]C1CSC(S)C1 | 86.4 |
| C-O | CC[O] + SC1C[CH]CS1 | 85.3 |
| S-H | CCOC1CSC([S])C1 + hydrogen atom, [H] | 83.9 |
| C-S | CCOC1C[CH]SC1 + sulfanyl radical, [SH] | 65.9 |

O=[N+]([O-])c1cc[nH]c1

| bond | radicals formed | bond dissociation enthalpy (kcal/mol) |
| --- | --- | --- |
| C-H | O=[N+]([O-])c1[c][nH]cc1 + hydrogen atom, [H] | 122.6 |
| C-H | O=[N+]([O-])c1[c]c[nH]c1 + hydrogen atom, [H] | 122.2 |
| C-H | O=[N+]([O-])c1c[c][nH]c1 + hydrogen atom, [H] | 120.5 |
| N-H | O=[N+]([O-])C1=C[N]C=C1 + hydrogen atom, [H] | 99.2 |
| C-N | O=[N+][O-] + [c]1cc[nH]c1 | 80.6 |

CC(C)CC(O)(O)c1cccs1

| bond | radicals formed | bond dissociation enthalpy (kcal/mol) |
| --- | --- | --- |
| C-H | CC(C)CC(O)(O)c1cc[c]s1 + hydrogen atom, [H] | 117.5 |
| C-H | CC(C)CC(O)(O)c1[c]ccs1 + hydrogen atom, [H] | 116.0 |
| C-H | CC(C)CC(O)(O)c1c[c]cs1 + hydrogen atom, [H] | 115.4 |
| O-H | CC(C)CC([O])(O)c1cccs1 + hydrogen atom, [H] | 107.3 |
| C-C | CC(C)C[C](O)O + [c]1cccs1 | 104.6 |
| C-H | [CH2]C(C)CC(O)(O)c1cccs1 + hydrogen atom, [H] | 101.8 |
| C-H | CC(C)[CH]C(O)(O)c1cccs1 + hydrogen atom, [H] | 98.9 |
| C-H | C[C](C)CC(O)(O)c1cccs1 + hydrogen atom, [H] | 95.2 |
| C-C | isopropyl radical, C[CH]C + [CH2]C(O)(O)c1cccs1 | 88.4 |
| C-C | methyl radical, [CH3] + C[CH]CC(O)(O)c1cccs1 | 86.6 |
| C-O | CC(C)C[C](O)c1cccs1 + hydroxyl radical, [OH] | 84.6 |
| C-C | [CH2]C(C)C + O[C](O)c1cccs1 | 77.1 |

CCc1cc(-c2ccccc2)ccn1

| bond | radicals formed | bond dissociation enthalpy (kcal/mol) |
| --- | --- | --- |
| C-C | CCc1c[c]ccn1 + phenyl radical, [c]1ccccc1 | 117.5 |
| C-H | CCc1cc(-c2ccccc2)[c]cn1 + hydrogen atom, [H] | 113.4 |
| C-H | CCc1cc(-c2cc[c]cc2)ccn1 + hydrogen atom, [H] | 113.0 |
| C-H | CCc1cc(-c2c[c]ccc2)ccn1 + hydrogen atom, [H] | 112.7 |
| C-H | CCc1cc(-c2[c]cccc2)ccn1 + hydrogen atom, [H] | 112.6 |
| C-H | CCc1[c]c(-c2ccccc2)ccn1 + hydrogen atom, [H] | 112.6 |
| C-H | CCc1cc(-c2ccccc2)c[c]n1 + hydrogen atom, [H] | 107.0 |
| C-H | [CH2]Cc1cc(-c2ccccc2)ccn1 + hydrogen atom, [H] | 101.9 |
| C-C | ethyl radical, [CH2]C + [c]1cc(-c2ccccc2)ccn1 | 99.1 |
| C-H | C[CH]c1cc(-c2ccccc2)ccn1 + hydrogen atom, [H] | 87.8 |
| C-C | methyl radical, [CH3] + [CH2]c1cc(-c2ccccc2)ccn1 | 79.1 |